Calculated isomers of C11H18FNO2 (gas phase, 298.15 K, machine-learned potential, ±3 kJ/mol):

isomer,ΔH relative to the lowest isomer listed (kJ/mol)
O=C(O)[C@@H]1CCCCC[C@H]2NCC[C@]21F,0
CO[C@@]1(C=O)CC[C@@H]2CC[C@@H](F)[C@H]2CN1,103